Tautomers, calculated (isolated molecules, 298.15 K, from a machine-learned potential, ±3 kJ/mol)

tautomer A: tautomer B | ΔH (A to B) (kJ/mol) | ΔG (A to B) (kJ/mol) | B at equilibrium (%)
CC(C)CC(O)=Nc1cccc(N(C)C)c1: CC(C)CC(=O)Nc1cccc(N(C)C)c1 | -47.2 | -47.3 | >99
CC(C)C=C(O)Nc1cccc(N(C)C)c1: CC(C)CC(=O)Nc1cccc(N(C)C)c1 | -102.8 | -102.0 | >99